**Conformers (calculated, gas phase, atoms numbered as in the SMILES, hydrogens last, ±0.4 kJ/mol)**

**CC/C=C\C=N/C#N**

conformer: shape | ΔE (kJ/mol)
1: C1-C2-C3-C4 -117°; C3-C4-C5-N6 -179° | 0.0
2: C1-C2-C3-C4 0°; C3-C4-C5-N6 -180° | 11.6
3: C1-C2-C3-C4 134°; C3-C4-C5-N6 48° | 13.2

**CC/C=C\C=N\CN**

1: C1-C2-C3-C4 116°; C3-C4-C5-N6 -179°; C5-N6-C7-N8 124°; N6-C7-N8-H19 56° | 0.0
2: C1-C2-C3-C4 142°; C3-C4-C5-N6 21°; C5-N6-C7-N8 -123°; N6-C7-N8-H19 60° | 9.6
3: C1-C2-C3-C4 116°; C3-C4-C5-N6 -179°; C5-N6-C7-N8 -120°; N6-C7-N8-H19 -54° | 10.3
4: C1-C2-C3-C4 118°; C3-C4-C5-N6 180°; C5-N6-C7-N8 120°; N6-C7-N8-H19 172° | 10.3

**CC/C=C/C=N/Cc1ccccc1**

1: C1-C2-C3-C4 1°; C3-C4-C5-N6 -179°; C5-N6-C7-C8 124°; N6-C7-C8-C9 43° | 0.0
2: C1-C2-C3-C4 119°; C3-C4-C5-N6 -180°; C5-N6-C7-C8 122°; N6-C7-C8-C9 46° | 0.1
3: C1-C2-C3-C4 -2°; C3-C4-C5-N6 179°; C5-N6-C7-C8 119°; N6-C7-C8-C9 -135° | 0.1
4: C1-C2-C3-C4 -119°; C3-C4-C5-N6 180°; C5-N6-C7-C8 121°; N6-C7-C8-C9 -135° | 0.1
5: C1-C2-C3-C4 118°; C3-C4-C5-N6 -180°; C5-N6-C7-C8 -123°; N6-C7-C8-C9 170° | 0.5

**CC/C=C/C=N\Cc1ccccc1**

1: C1-C2-C3-C4 -1°; C3-C4-C5-N6 178°; C5-N6-C7-C8 80°; N6-C7-C8-C9 -147° | 0.0
2: C1-C2-C3-C4 3°; C3-C4-C5-N6 -178°; C5-N6-C7-C8 78°; N6-C7-C8-C9 22° | 0.4
3: C1-C2-C3-C4 -1°; C3-C4-C5-N6 178°; C5-N6-C7-C8 -176°; N6-C7-C8-C9 164° | 0.6
4: C1-C2-C3-C4 -118°; C3-C4-C5-N6 179°; C5-N6-C7-C8 80°; N6-C7-C8-C9 36° | 1.0
5: C1-C2-C3-C4 118°; C3-C4-C5-N6 178°; C5-N6-C7-C8 80°; N6-C7-C8-C9 35° | 1.3

**CC/C=C\C=N/Cc1ccccc1**

1: C1-C2-C3-C4 116°; C3-C4-C5-N6 179°; C5-N6-C7-C8 -174°; N6-C7-C8-C9 158° | 0.0
2: C1-C2-C3-C4 115°; C3-C4-C5-N6 176°; C5-N6-C7-C8 79°; N6-C7-C8-C9 -148° | 0.4
3: C1-C2-C3-C4 -112°; C3-C4-C5-N6 178°; C5-N6-C7-C8 80°; N6-C7-C8-C9 34° | 0.8

**CC/C=C\C=N\Cc1ccccc1**

1: C1-C2-C3-C4 -117°; C3-C4-C5-N6 179°; C5-N6-C7-C8 123°; N6-C7-C8-C9 -148° | 0.0
2: C1-C2-C3-C4 116°; C3-C4-C5-N6 180°; C5-N6-C7-C8 121°; N6-C7-C8-C9 53° | 0.0
3: C1-C2-C3-C4 -123°; C3-C4-C5-N6 -179°; C5-N6-C7-C8 -122°; N6-C7-C8-C9 138° | 0.1
4: C1-C2-C3-C4 -112°; C3-C4-C5-N6 180°; C5-N6-C7-C8 120°; N6-C7-C8-C9 58° | 0.1
5: C1-C2-C3-C4 121°; C3-C4-C5-N6 179°; C5-N6-C7-C8 -123°; N6-C7-C8-C9 -163° | 0.3